## Reaction energies (computed, gas phase, 298.15 K, ±0.6 kcal/mol)

reaction	type	heat of reaction (kcal/mol)	Gibbs energy of reaction (kcal/mol)
CN(CC#N)N=O + methane (C) → acetonitrile (CC#N) + CN(C)N=O	exchange of groups with methane	-2.8	-4.3
CN(CC#N)N=O + methane (C) → hydrogen cyanide (C#N) + CCN(C)N=O	exchange of groups with methane	3.4	3.0
COCC(C)C(=O)O + methane (C) → COCC(C)C + formic acid (O=CO)	exchange of groups with methane	8.7	6.9
COCC(C)C(=O)O + methanol (CO) → COCC(C)C(=O)OC + water (O)	esterification with methanol	-5.1	-3.8
COC(=O)C=CN(C)C + chlorine (ClCl) → COC(=O)C=CN(C)CCl + hydrogen chloride (Cl)	chlorination of a saturated carbon	-31.6	-30.8
COC(=O)C=CN(C)C + hydrogen chloride (Cl) → COC(=O)CC(Cl)N(C)C	addition of hydrogen chloride to the C=C bond	-10.0	1.2
O=C1CC([SiH3])CO1 + chlorine (ClCl) → O=C1CC([SiH3])C(Cl)O1 + hydrogen chloride (Cl)	chlorination of a saturated carbon	-31.7	-30.8
O=C1CC([SiH3])CO1 + chlorine (ClCl) → O=C1OCC([SiH3])C1Cl + hydrogen chloride (Cl)	chlorination of a saturated carbon	-26.0	-25.3
NCCSc1cnns1 + chlorine (ClCl) → NC(Cl)CSc1cnns1 + hydrogen chloride (Cl)	chlorination of a saturated carbon	-33.9	-32.9
NCCSc1cnns1 + chlorine (ClCl) → NCC(Cl)Sc1cnns1 + hydrogen chloride (Cl)	chlorination of a saturated carbon	-28.3	-27.5
COCS(=O)(=O)NCF + chlorine (ClCl) → O=S(=O)(COCCl)NCF + hydrogen chloride (Cl)	chlorination of a saturated carbon	-29.3	-28.7
COCS(=O)(=O)NCF + chlorine (ClCl) → COC(Cl)S(=O)(=O)NCF + hydrogen chloride (Cl)	chlorination of a saturated carbon	-27.1	-26.4
C=C=CCC(C)C + hydrogen chloride (Cl) → C=CC(Cl)CC(C)C	addition of hydrogen chloride to the C=C bond	-25.3	-14.2
C=C=CCC(C)C + hydrogen ([H][H]) → CC=CCC(C)C	hydrogenation of the C=C bond	-41.2	-32.6
O=CC(O)C(O)[SiH3] + chlorine (ClCl) → O=CC(O)C(O)([SiH3])Cl + hydrogen chloride (Cl)	chlorination of a saturated carbon	-32.9	-31.7
O=CC(O)C(O)[SiH3] → O=CC(=O)C(O)[SiH3] + hydrogen ([H][H])	loss of hydrogen from the alcohol	19.0	10.1
C=Cc1nc(C#N)co1 + chlorine (ClCl) → C=Cc1nc(C#N)c(Cl)o1 + hydrogen chloride (Cl)	chlorination of the aromatic ring	-24.7	-24.2
C=Cc1nc(C#N)co1 + water (O) → N#Cc1coc(CCO)n1	addition of water to the C=C bond	-9.2	2.0
COC(=O)C(C)Cl → C=CC(=O)OC + hydrogen chloride (Cl)	loss of hydrogen chloride	12.8	2.3
COC(=O)C(C)Cl + water (O) → COC(=O)C(C)O + hydrogen chloride (Cl)	exchange of chlorine for hydroxyl	0.9	1.5
COC(=O)COCCN + water (O) → methanol (CO) + NCCOCC(=O)O	hydrolysis of the C(=O)-O bond	3.2	3.0
COC(=O)COCCN + chlorine (ClCl) → NCCOCC(=O)OCCl + hydrogen chloride (Cl)	chlorination of a saturated carbon	-27.0	-26.3